Heats of reaction, computed (gas phase, 298.15 K, ±0.03 eV)

reaction	reaction enthalpy (eV)	ΔG (eV)
CC(C)CC(=O)N(C)CC1CC1 + chlorine, ClCl = CC(C)CC(=O)N(CCl)CC1CC1 + hydrogen chloride, Cl	-1.348	-1.312
CC(C)CC(=O)N(C)CC1CC1 + chlorine, ClCl = CC(C)C(Cl)C(=O)N(C)CC1CC1 + hydrogen chloride, Cl	-1.200	-1.164
CC(C)CC(=O)N(C)CC1CC1 + methane, C = CC(=O)N(C)CC1CC1 + isobutane, CC(C)C	0.113	0.029
CC(C)CC(=O)N(C)CC1CC1 + hydrogen, [H][H] = CC(C)CC(=O)N(C)CC(C)C	-1.651	-1.300
CC(C)CC(=O)N(C)CC1CC1 + hydrogen, [H][H] = CCCCN(C)C(=O)CC(C)C	-1.577	-1.211
CC(C)CC(=O)N(C)CC1CC1 + water, O = CC(C)CC(=O)O + CNCC1CC1	0.236	0.156